Geometry and vibrations, calculated (gas phase, Å, at the energy minimum):

OCC[C@H]1Cc2nncnc2S1, C7H9N3OS:

Vibrational wavenumbers, cm⁻¹: 46, 54, 130, 150, 169, 255, 263, 290, 376, 385, 400, 444, 483, 535, 565, 622, 655, 724, 784, 856, 868, 924, 957, 970, 1007, 1035, 1086, 1105, 1121, 1154, 1177, 1189, 1223, 1241, 1260, 1286, 1295, 1332, 1351, 1374, 1408, 1423, 1457, 1471, 1477, 1532, 1569, 1580, 3007, 3029, 3034, 3055, 3082, 3096, 3118, 3209, 3863
Zero-point energy: 102.3 kcal/mol
Entropy at 298.15 K (vibrations below 60 cm^-1 counted as 60): 429.8 J/(mol K)
Rotational constants (GHz): 2.342, 0.461, 0.411

21
OCC[C@H]1Cc2nncnc2S1 C7H9N3OS
C -0.479 -0.383 -0.197
C -0.686 -2.259 -1.886
C 1.908 3.316 1.341
C 0.322 1.280 1.381
H -1.463 0.113 1.686
H 2.559 4.178 1.372
H -0.760 -3.346 -1.978
C -0.458 0.009 1.283
C 1.209 1.486 0.301
H -1.856 -1.795 -3.378
H 0.229 -2.395 0.042
S 1.087 0.261 -0.930
N 2.035 2.504 0.269
H -1.528 -2.215 0.069
H 0.222 -1.937 -2.407
O -1.832 -1.626 -2.436
H 0.061 -0.762 1.861
N 1.075 3.194 2.358
C -0.613 -1.878 -0.424
H -1.287 0.135 -0.712
N 0.254 2.121 2.384

OCC[C@H]1N[C@H]1CO, C5H11NO2:

Vibrational wavenumbers, cm⁻¹: 61, 125, 175, 196, 240, 273, 291, 380, 432, 521, 541, 576, 773, 832, 887, 927, 962, 999, 1002, 1039, 1071, 1093, 1112, 1162, 1175, 1193, 1244, 1264, 1278, 1289, 1318, 1352, 1374, 1437, 1457, 1474, 1483, 1501, 1525, 1529, 3014, 3034, 3048, 3064, 3093, 3107, 3122, 3144, 3529, 3741, 3861
Zero-point energy: 104.8 kcal/mol
Entropy at 298.15 K (vibrations below 60 cm^-1 counted as 60): 379.8 J/(mol K)
Rotational constants (GHz): 2.435, 1.856, 1.167

19
OCC[C@H]1N[C@H]1CO C5H11NO2
H 1.812 0.629 -0.576
C -0.731 1.750 -0.769
O -1.173 -2.085 -0.495
H 1.544 -1.765 -0.445
H -0.705 0.853 1.175
H 0.452 2.147 0.947
C 1.093 0.283 0.160
H -0.139 -2.829 1.069
C 0.004 1.275 0.464
H 2.640 -0.570 1.213
H -0.019 2.133 -1.507
O -1.460 0.654 -1.320
H -1.909 0.947 -2.114
C -0.352 -1.855 0.631
H -1.417 2.557 -0.503
H -0.860 -1.260 1.394
N 1.639 -0.455 1.310
C 0.938 -1.189 0.245
H -1.358 -1.219 -0.879

OCC[C@H]1N[C@H]2CCC[C@@H]2[C@@H]2CNCC[C@@H]21, C13H24N2O:

Vibrational wavenumbers, cm⁻¹: 51, 71, 75, 117, 133, 142, 182, 210, 229, 271, 302, 327, 365, 374, 397, 421, 438, 500, 531, 536, 586, 601, 645, 694, 706, 775, 784, 816, 830, 853, 878, 892, 905, 915, 941, 942, 973, 980, 995, 1010, 1022, 1026, 1043, 1078, 1094, 1102, 1115, 1128, 1132, 1153, 1168, 1174, 1175, 1193, 1202, 1212, 1234, 1245, 1267, 1273, 1281, 1283, 1313, 1321, 1322, 1328, 1331, 1342, 1345, 1352, 1367, 1378, 1382, 1392, 1397, 1402, 1407, 1412, 1421, 1463, 1486, 1488, 1490, 1494, 1496, 1502, 1505, 1505, 1519, 1523, 2962, 2975, 2981, 2993, 3014, 3017, 3022, 3026, 3035, 3038, 3043, 3053, 3069, 3079, 3084, 3089, 3092, 3095, 3096, 3107, 3121, 3439, 3500, 3638
Zero-point energy: 231.9 kcal/mol
Entropy at 298.15 K (vibrations below 60 cm^-1 counted as 60): 498.0 J/(mol K)
Rotational constants (GHz): 0.575, 0.515, 0.300

40
OCC[C@H]1N[C@H]2CCC[C@@H]2[C@@H]2CNCC[C@@H]21 C13H24N2O
C -0.930 -0.176 -1.001
C 0.334 1.149 2.862
H -1.525 -1.618 3.162
H 0.216 1.322 -3.015
C 0.057 -2.010 -2.436
H -1.826 0.450 -0.896
C -1.037 -0.952 -2.316
H 1.439 3.025 -0.189
H 0.725 -0.393 4.367
H -0.062 -2.576 -3.359
C -0.800 -0.416 1.477
H 0.081 -3.011 0.753
O 1.632 3.571 -0.967
C -0.926 -1.187 0.170
C 0.382 0.546 1.466
C 0.273 0.791 -0.932
H -0.774 -3.501 -1.346
C -0.104 -0.032 3.762
H -0.419 1.941 2.875
H -0.887 0.278 4.452
H -1.696 0.216 1.565
N 0.074 -2.948 -1.319
H 1.309 -0.029 1.361
C 0.151 -2.260 -0.034
H 1.149 -1.820 0.041
H 1.280 1.592 3.165
H 1.546 3.307 -2.963
C 1.537 2.689 -2.066
H 1.040 -1.534 -2.484
H 1.201 0.216 -1.007
C 0.281 1.827 -2.051
H 2.415 2.032 -2.113
H -2.006 -1.460 -2.335
H 0.144 -1.922 2.705
H -0.495 2.061 0.461
C -0.613 -1.143 2.805
N 0.346 1.495 0.366
H -1.020 -0.284 -3.177
H -1.893 -1.705 0.152
H -0.600 2.471 -1.962

OCC[C@H]1N[C@H]2CCCCC[C@H]2CCC[C@@H]1S, C14H27NOS:

Vibrational wavenumbers, cm⁻¹: 42, 52, 83, 95, 106, 165, 190, 196, 212, 217, 249, 258, 264, 307, 322, 336, 354, 360, 385, 402, 427, 441, 457, 488, 519, 537, 594, 622, 638, 741, 746, 803, 807, 819, 833, 850, 860, 873, 895, 913, 920, 944, 970, 975, 997, 1013, 1021, 1033, 1067, 1076, 1090, 1091, 1103, 1116, 1132, 1137, 1142, 1155, 1167, 1195, 1204, 1216, 1231, 1240, 1244, 1256, 1265, 1288, 1308, 1310, 1325, 1331, 1335, 1352, 1365, 1370, 1378, 1380, 1385, 1388, 1393, 1398, 1402, 1406, 1408, 1410, 1415, 1468, 1485, 1488, 1489, 1490, 1492, 1495, 1502, 1512, 1513, 1528, 1534, 2711, 2946, 2992, 2995, 3006, 3014, 3016, 3017, 3024, 3026, 3033, 3034, 3037, 3046, 3056, 3060, 3062, 3067, 3070, 3072, 3075, 3078, 3083, 3098, 3100, 3515, 3667
Zero-point energy: 252.6 kcal/mol
Entropy at 298.15 K (vibrations below 60 cm^-1 counted as 60): 542.4 J/(mol K)
Rotational constants (GHz): 0.676, 0.258, 0.232

44
OCC[C@H]1N[C@H]2CCCCC[C@H]2CCC[C@@H]1S C14H27NOS
C -0.438 3.387 -0.106
H 1.470 3.976 0.645
H -0.926 -1.201 3.196
C -0.262 -1.415 -2.332
H -0.058 0.132 1.836
H 0.345 2.129 1.439
H 1.330 -1.443 1.617
H 0.098 1.318 -2.040
H 0.416 -3.216 3.572
H 0.158 -2.350 -2.713
C -1.117 -2.371 -0.084
C 1.879 1.520 -0.876
C 0.573 0.782 -1.209
C -0.940 -1.997 2.445
C -0.490 2.107 0.731
O 1.517 -2.042 2.354
C -0.436 0.787 -0.042
S -2.329 -3.719 0.147
C 0.884 -0.631 -1.701
H -1.787 -2.636 2.691
H -1.431 0.632 -0.464
H -0.991 4.168 0.418
H 0.318 -3.658 1.875
H -1.822 -4.269 1.255
C 0.988 3.884 -0.333
C 0.344 -2.806 2.565
H 2.689 1.057 -1.444
H -1.401 2.089 1.333
H 0.956 4.891 -0.755
H -2.133 -0.926 -1.324
H 1.498 3.098 -2.265
H -2.189 -0.931 1.060
H 1.323 -1.199 -0.878
H 2.868 3.399 -1.221
C -1.467 -1.776 -1.460
H 2.137 1.379 0.178
C 1.849 3.006 -1.233
H -0.628 -0.870 -3.206
C -1.173 -1.355 1.072
H -0.949 3.239 -1.062
H -0.124 -2.820 -0.126
N -0.164 -0.292 0.923
H -2.048 -2.511 -2.021
H 1.664 -0.547 -2.461

OCC[C@H]1N[C@H]2CCCCC[C@@H]2CCC[C@H]1S, C14H27NOS:

Vibrational wavenumbers, cm⁻¹: 50, 53, 72, 84, 114, 151, 156, 168, 196, 232, 234, 247, 271, 277, 292, 314, 330, 371, 390, 417, 442, 452, 489, 517, 546, 573, 599, 605, 688, 706, 762, 782, 802, 806, 829, 852, 872, 883, 891, 904, 919, 948, 956, 970, 985, 992, 1022, 1036, 1048, 1056, 1082, 1114, 1115, 1118, 1133, 1144, 1145, 1149, 1166, 1199, 1208, 1214, 1238, 1241, 1257, 1265, 1276, 1281, 1298, 1317, 1320, 1327, 1334, 1342, 1368, 1375, 1377, 1381, 1390, 1391, 1393, 1394, 1402, 1405, 1414, 1420, 1425, 1467, 1485, 1487, 1490, 1492, 1494, 1496, 1503, 1504, 1508, 1510, 1524, 2711, 2968, 2994, 2996, 3012, 3015, 3017, 3020, 3021, 3023, 3031, 3033, 3039, 3053, 3059, 3061, 3062, 3068, 3072, 3076, 3077, 3078, 3081, 3082, 3091, 3506, 3596
Zero-point energy: 252.4 kcal/mol
Entropy at 298.15 K (vibrations below 60 cm^-1 counted as 60): 548.3 J/(mol K)
Rotational constants (GHz): 0.542, 0.333, 0.230

44
OCC[C@H]1N[C@H]2CCCCC[C@@H]2CCC[C@H]1S C14H27NOS
H 0.125 0.139 2.998
H -1.510 0.239 3.594
H 1.061 -1.149 0.094
C -0.689 2.152 3.127
C -0.394 -1.641 -1.227
H 0.654 -3.506 -0.951
C 1.165 1.399 -2.146
H -1.656 2.618 2.912
C -1.396 0.363 1.461
H 2.020 1.465 -2.821
H -0.174 -1.621 -3.331
C -0.391 0.309 0.297
H -2.305 -3.326 -0.249
H 1.097 3.361 0.380
C 0.396 2.889 2.345
H 0.688 2.383 -2.177
H -0.937 0.652 -0.582
H -0.855 0.662 -2.519
C 0.395 2.657 0.833
C 0.314 -1.116 -2.496
C -1.295 -3.727 -0.091
H -0.529 -2.538 1.187
H -0.588 2.892 0.414
C -0.828 0.654 2.850
H -1.926 -0.591 1.464
H 0.254 0.523 -3.850
C -0.363 -3.166 -1.157
H 0.298 3.957 2.547
H 2.277 0.208 -0.751
O -0.851 -3.454 1.222
H -2.146 1.128 1.243
H -0.505 2.307 4.192
H -0.656 -3.572 -2.130
N 0.051 -1.077 0.048
C 0.814 1.227 0.462
H 1.400 0.842 1.304
H -1.445 -1.346 -1.339
H 1.378 2.593 2.727
H 1.881 -2.860 -2.969
C 0.172 0.393 -2.770
H 2.528 1.914 -0.598
H -1.357 -4.811 -0.187
S 2.080 -1.587 -2.612
C 1.749 1.163 -0.750

OCC[C@H]1N[C@H]2NCC[C@@H]2C[C@]1(Cl)C(F)(F)F, C10H16ClF3N2O:

Vibrational wavenumbers, cm⁻¹: 46, 57, 79, 86, 128, 132, 143, 175, 197, 224, 244, 266, 289, 311, 323, 361, 376, 404, 468, 480, 532, 559, 563, 606, 617, 626, 641, 689, 734, 812, 830, 867, 872, 894, 926, 939, 950, 965, 995, 1025, 1036, 1054, 1104, 1106, 1119, 1145, 1152, 1159, 1184, 1191, 1200, 1213, 1214, 1232, 1246, 1259, 1285, 1295, 1309, 1325, 1330, 1341, 1351, 1366, 1392, 1398, 1401, 1419, 1424, 1439, 1469, 1482, 1490, 1494, 1506, 1520, 1537, 2921, 2979, 3028, 3033, 3040, 3046, 3053, 3060, 3084, 3094, 3115, 3118, 3129, 3468, 3566, 3689
Zero-point energy: 170.2 kcal/mol
Entropy at 298.15 K (vibrations below 60 cm^-1 counted as 60): 528.0 J/(mol K)
Rotational constants (GHz): 0.510, 0.373, 0.264

33
OCC[C@H]1N[C@H]2NCC[C@@H]2C[C@]1(Cl)C(F)(F)F C10H16ClF3N2O
C 3.269 1.367 -0.524
C -1.077 -0.402 -0.216
H 0.847 -0.274 2.702
H 4.088 0.916 -1.085
H -3.152 -0.966 -0.072
H -0.721 -1.393 -0.514
C -1.520 -1.456 2.088
C -2.535 -0.274 -0.643
N -0.268 0.566 -0.964
H 2.148 1.161 -2.271
H -0.540 1.513 -0.708
H -2.897 0.735 -0.431
F -1.233 -2.636 1.517
H 3.548 2.395 -0.296
H -1.306 0.569 -2.667
H -3.797 -0.642 -2.336
C 1.457 0.585 0.806
C 2.977 0.572 0.770
C 0.698 -0.424 1.635
H 3.339 -0.454 0.681
H 1.123 1.592 1.069
H 3.442 1.019 1.646
O -2.202 0.399 -2.988
F -1.107 -1.520 3.355
F -2.844 -1.341 2.118
C -0.810 -0.331 1.321
Cl -1.440 1.215 1.974
H 1.027 -1.438 1.388
H -2.300 -1.569 -2.343
H 1.378 -0.651 -0.936
C 1.137 0.390 -0.660
C -2.731 -0.584 -2.123
N 2.000 1.360 -1.293